## Calculated geometry (isolated molecules, Å, at the energy minimum)

21
C7H11ClO2
O -0.16 1.86 2.88
H 1.87 1.32 1.19
H 0.35 -2.88 -1.69
H -0.64 2.21 2.12
H 1.78 -1.71 -1.70
Cl -0.97 -0.64 2.47
C 0.12 1.13 0.03
C 0.34 0.64 2.51
H 1.46 0.60 -1.54
H 1.02 0.30 3.28
H -1.89 -2.06 -1.46
C 1.01 0.64 1.15
C -0.13 -0.84 -1.46
H -2.12 -0.43 -2.12
H 1.39 -0.35 0.91
C 0.71 -1.86 -1.62
H -1.98 -0.65 -0.39
C -1.61 -1.01 -1.35
H -0.13 1.22 -2.07
C 0.38 0.58 -1.35
O -0.77 1.94 0.23
SMILES: C=C(C)CC(=O)C[C@@H](O)Cl